Geometry, computed (gas phase, Å, at the energy minimum)

16
C6H8ClF
C -0.073 1.772 -0.071
H -0.582 -1.699 2.390
H 0.083 2.698 0.485
C 0.265 2.019 -1.523
H 0.150 1.112 -2.115
Cl -2.161 -3.126 0.199
H 0.008 -2.560 -0.524
H -0.353 2.811 -1.944
C -0.421 -2.756 0.453
C 0.264 -0.456 0.954
H 0.012 -3.660 0.873
F 1.590 2.422 -1.630
C 0.765 0.672 0.522
C -0.254 -1.586 1.364
H -1.129 1.511 -0.000
H 1.836 0.828 0.567

Structure: FCCC=C=CCCl

23
C11H11F
C -1.140 0.563 0.795
C -3.439 -0.930 1.249
C -1.474 -0.467 -0.089
H -3.722 0.312 2.977
C 3.591 0.782 -0.229
H 2.918 0.968 0.607
C 1.671 0.338 -1.767
H -2.904 -2.003 -0.532
C 2.976 -0.177 -1.223
H -1.013 -1.558 -1.926
F 3.837 2.002 -0.847
H -0.249 1.149 0.611
H 4.544 0.408 0.144
H -4.334 -1.512 1.419
H 2.820 -1.135 -0.726
C -2.633 -1.207 0.149
C -3.097 0.094 2.123
H 3.683 -0.334 -2.040
C -0.638 -0.792 -1.256
C -1.943 0.840 1.891
H -1.674 1.642 2.564
C 0.515 -0.225 -1.528
H 1.707 1.241 -2.366

Structure: FCCC=C=Cc1ccccc1